# Reaction enthalpies from bond strengths (calculated, isolated molecules, 298.15 K, bond dissociation enthalpies in kJ/mol, ±3 kJ/mol)

COC(=O)CC=Cc1cccc(C=O)c1 + N (ammonia) → COC(=O)CN + C=Cc1cccc(C=O)c1
Broken: C-C in COC(=O)CC=Cc1cccc(C=O)c1 406, N-H in N (ammonia) 449
Formed: C-N in COC(=O)CN 345, C-H in C=Cc1cccc(C=O)c1 464
ΔH = 855 - 809 = 46 kJ/mol

COC(=O)CC=Cc1cccc(N)c1 + Br (hydrogen bromide) → Nc1cccc(Br)c1 + C=CCC(=O)OC
Broken: C-C in COC(=O)CC=Cc1cccc(N)c1 488, Br-H in Br (hydrogen bromide) 365
Formed: C-Br in Nc1cccc(Br)c1 344, C-H in C=CCC(=O)OC 465
ΔH = 853 - 809 = 44 kJ/mol